Reaction enthalpies from bond strengths, computed (gas phase, 298.15 K, bond dissociation enthalpies in kJ/mol, machine-learned potential, ±2 kJ/mol)

O=C(O)CC1=NCCO1 + Br (hydrogen bromide) -> O=C(O)CBr + C1=NCCO1
Broken: C-C in O=C(O)CC1=NCCO1 438, Br-H in Br (hydrogen bromide) 365
Formed: C-Br in O=C(O)CBr 260, C-H in C1=NCCO1 478
ΔH = 803 - 738 = 65 kJ/mol